Computed geometry (isolated molecules, Å, at the energy minimum):

26
C13H12O
C 1.2698 -1.4257 -2.3583
C -1.6240 2.8297 2.7648
C 1.6267 -0.0716 0.8937
H -1.1318 -0.5350 -0.1536
H 1.0621 -2.9252 -3.8793
H -2.3718 -2.2601 -1.4107
H -1.2782 -3.4639 -3.2782
O -0.6361 1.9046 0.9880
C -1.5874 2.7793 1.4116
C -1.3499 -2.0299 -1.6784
H 0.8654 1.2643 -0.5942
H -2.2804 3.4370 3.3614
H 2.2914 -1.1892 -2.6275
H 2.3826 0.4769 -1.0074
C -0.6224 1.9186 3.2180
H -2.1430 3.2758 0.6381
H 2.3672 -0.8470 1.0520
C -0.0457 1.3813 2.1039
H -0.3558 1.6875 4.2342
C 1.0032 0.3929 1.9877
C -0.6538 -1.0578 -0.9720
C -0.7361 -2.7073 -2.7289
H 1.2982 -0.0150 2.9465
C 0.5763 -2.4039 -3.0662
C 0.6642 -0.7413 -1.3079
C 1.4094 0.3252 -0.5372
SMILES: C(=C/c1ccco1)/Cc1ccccc1